## Enthalpies of isomers of C8H6ClF (computed, isolated molecules, 298.15 K, ±0.8 kJ/mol)

isomer: enthalpy above the lowest of these (kJ/mol)
Fc1ccc(/C=C\Cl)cc1: 3
Fc1ccc(/C=C/Cl)cc1: 0